Calculated positions (Å), a relaxed molecule. Atoms in the order of the SMILES, hydrogens last

# C#CC[C@H](F)CN

Bonds of each atom but hydrogen, with their lengths:
C1: C2 1.204, H8 1.062
C2: C1 1.204, C3 1.460
C3: C2 1.460, C4 1.521, H9 1.090, H10 1.088
C4: C3 1.521, F5 1.397, C6 1.512, H11 1.090
F5: C4 1.397
C6: C4 1.512, N7 1.458, H12 1.094, H13 1.090
N7: C6 1.458, H14 1.010, H15 1.011

C4 [C@H]: H11, F5, C6 anticlockwise seen from C3

{"atoms": ["C", "C", "C", "C", "F", "C", "N", "H", "H", "H", "H", "H", "H", "H", "H"],
 "positions": [[2.567, 1.329, 0.256], [1.444, 1.249, -0.171], [0.088, 1.102, -0.693], [-0.266, -0.364, -0.892], [-1.492, -0.408, -1.561], [-0.412, -1.144, 0.395], [-1.444, -0.54, 1.229], [3.556, 1.418, 0.632], [0.004, 1.611, -1.653], [-0.629, 1.543, -0.003], [0.467, -0.845, -1.54], [-0.606, -2.189, 0.135], [0.54, -1.1, 0.923], [-1.465, -0.98, 2.138], [-2.352, -0.682, 0.808]]}